**Conformers, calculated (isolated molecules, atoms numbered as in the SMILES, hydrogens last, from a machine-learned potential, ±0.4 kJ/mol)**

CN[C@@]1(P(C)C)CC[C@@](N)(F)[C@@](Cl)(C(=O)OCC=O)OC1

| conformer | shape | ΔE (kJ/mol) |
| --- | --- | --- |
| 1 | C1-N2-C3-P4 -77°; N2-C3-P4-C5 80°; C8-C9-N10-H36 175°; C9-C12-C14-O15 -108°; C12-C14-O16-C17 -179°; hydrogen bond N2-H···O20 2.16 Å | 0.00 |
| 2 | C1-N2-C3-P4 -164°; N2-C3-P4-C5 -43°; C8-C9-N10-H36 174°; C9-C12-C14-O15 83°; C12-C14-O16-C17 -178° | 16.12 |
| 3 | C1-N2-C3-P4 173°; N2-C3-P4-C5 40°; C8-C9-N10-H36 43°; C9-C12-C14-O15 70°; C12-C14-O16-C17 180° | 16.63 |
| 4 | C1-N2-C3-P4 -160°; N2-C3-P4-C5 85°; C8-C9-N10-H36 176°; C9-C12-C14-O15 80°; C12-C14-O16-C17 175° | 22.97 |
| 5 | C1-N2-C3-P4 174°; N2-C3-P4-C5 -179°; C8-C9-N10-H36 174°; C9-C12-C14-O15 -122°; C12-C14-O16-C17 177° | 25.94 |

CN[C@@]1(P(C)C)CC[C@@](N)(F)[C@](Cl)(C(=O)OCC=O)OC1

| conformer | shape | ΔE (kJ/mol) |
| --- | --- | --- |
| 1 | C1-N2-C3-P4 -72°; N2-C3-P4-C5 -58°; C8-C9-N10-H36 169°; C9-C12-C14-O15 34°; C12-C14-O16-C17 176°; hydrogen bond N2-H···O20 2.19 Å; hydrogen bond N10-H···O15 2.13 Å | 0.00 |
| 2 | C1-N2-C3-P4 74°; N2-C3-P4-C5 -179°; C8-C9-N10-H36 47°; C9-C12-C14-O15 34°; C12-C14-O16-C17 -176°; hydrogen bond N10-H···O15 2.16 Å | 6.25 |
| 3 | C1-N2-C3-P4 74°; N2-C3-P4-C5 -180°; C8-C9-N10-H36 44°; C9-C12-C14-O15 -130°; C12-C14-O16-C17 176° | 7.74 |
| 4 | C1-N2-C3-P4 87°; N2-C3-P4-C5 60°; C8-C9-N10-H36 43°; C9-C12-C14-O15 -126°; C12-C14-O16-C17 176° | 21.88 |
| 5 | C1-N2-C3-P4 -168°; N2-C3-P4-C5 -70°; C8-C9-N10-H36 167°; C9-C12-C14-O15 32°; C12-C14-O16-C17 -175°; hydrogen bond N10-H···O15 2.15 Å | 22.86 |

CN[C@@]1(P(C)C)CC[C@](N)(F)[C@](Cl)(C(=O)OCC=O)OC1

| conformer | shape | ΔE (kJ/mol) |
| --- | --- | --- |
| 1 | C1-N2-C3-P4 74°; N2-C3-P4-C5 78°; C8-C9-N10-H36 -57°; C9-C12-C14-O15 52°; C12-C14-O16-C17 -179°; hydrogen bond N10-H···O15 2.21 Å | 0.00 |
| 2 | C1-N2-C3-P4 73°; N2-C3-P4-C5 179°; C8-C9-N10-H36 -179°; C9-C12-C14-O15 51°; C12-C14-O16-C17 -179°; hydrogen bond N10-H···O15 2.14 Å | 0.97 |
| 3 | C1-N2-C3-P4 168°; N2-C3-P4-C5 -70°; C8-C9-N10-H36 -175°; C9-C12-C14-O15 109°; C12-C14-O16-C17 179° | 4.97 |
| 4 | C1-N2-C3-P4 168°; N2-C3-P4-C5 -72°; C8-C9-N10-H36 -175°; C9-C12-C14-O15 -77°; C12-C14-O16-C17 -179° | 8.21 |
| 5 | C1-N2-C3-P4 -168°; N2-C3-P4-C5 -172°; C8-C9-N10-H36 -53°; C9-C12-C14-O15 -123°; C12-C14-O16-C17 -173° | 11.84 |

CN[C@@]1(P(C)C)CS[C@@H](C#Cc2ccncn2)CC[C@H]1C(F)F

| conformer | shape | ΔE (kJ/mol) |
| --- | --- | --- |
| 1 | C1-N2-C3-P4 175°; N2-C3-P4-C5 71°; C19-C20-C21-F22 54° | 0.00 |
| 2 | C1-N2-C3-P4 -69°; N2-C3-P4-C5 -165°; C19-C20-C21-F22 42° | 10.30 |
| 3 | C1-N2-C3-P4 -136°; N2-C3-P4-C5 -33°; C19-C20-C21-F22 -55° | 22.15 |
| 4 | C1-N2-C3-P4 -176°; N2-C3-P4-C5 -179°; C19-C20-C21-F22 56° | 23.23 |
| 5 | C1-N2-C3-P4 -144°; N2-C3-P4-C5 59°; C19-C20-C21-F22 64° | 29.02 |

CN[C@@]1(P(C)C)CS[C@H](C#Cc2ccncn2)CC[C@@H]1C(F)F

| conformer | shape | ΔE (kJ/mol) |
| --- | --- | --- |
| 1 | C1-N2-C3-P4 -175°; N2-C3-P4-C5 73°; C19-C20-C21-F22 174° | 0.00 |
| 2 | C1-N2-C3-P4 -159°; N2-C3-P4-C5 82°; C19-C20-C21-F22 70° | 1.23 |
| 3 | C1-N2-C3-P4 72°; N2-C3-P4-C5 66°; C19-C20-C21-F22 71° | 2.28 |
| 4 | C1-N2-C3-P4 -81°; N2-C3-P4-C5 -17°; C19-C20-C21-F22 172° | 12.79 |
| 5 | C1-N2-C3-P4 -170°; N2-C3-P4-C5 -165°; C19-C20-C21-F22 175° | 23.03 |

CN[C@@]1(P(C)C)N[C@@H](C(F)(F)F)CCCO1

| conformer | shape | ΔE (kJ/mol) |
| --- | --- | --- |
| 1 | C1-N2-C3-P4 63°; N2-C3-P4-C5 -69°; N7-C8-C9-F10 -179° | 0.00 |
| 2 | C1-N2-C3-P4 55°; N2-C3-P4-C5 67°; N7-C8-C9-F10 62° | 2.62 |
| 3 | C1-N2-C3-P4 70°; N2-C3-P4-C5 32°; N7-C8-C9-F10 62° | 9.67 |
| 4 | C1-N2-C3-P4 166°; N2-C3-P4-C5 -58°; N7-C8-C9-F10 -180° | 15.18 |
| 5 | C1-N2-C3-P4 66°; N2-C3-P4-C5 -87°; N7-C8-C9-F10 63° | 18.17 |